## Reaction energies, calculated (gas phase, 298.15 K, from a machine-learned potential, ±4 kJ/mol)

reaction,reaction enthalpy (kJ/mol),ΔG (kJ/mol)
COCOC(=O)c1cccc([N+](=O)[O-])c1 + O[N+](=O)[O-] → COCOC(=O)c1cccc([N+](=O)[O-])c1[N+](=O)[O-] + O,-66,-59
COCOC(=O)c1cccc([N+](=O)[O-])c1 + ClCl → COCOC(=O)c1cc(Cl)cc([N+](=O)[O-])c1 + Cl,-114,-112
COc1cccc(C(=O)OCC(=O)O)c1 + ClCl → COc1cc(Cl)cc(C(=O)OCC(=O)O)c1 + Cl,-120,-118
COc1cccc(C(=O)OCC(=O)O)c1 + CN → CNC(=O)COC(=O)c1cccc(OC)c1 + O,-31,-28
COc1cccc(C(=O)OCC(C)(C)C)c1 + ClCl → COc1cccc(C(=O)OCC(C)(C)CCl)c1 + Cl,-119,-113
COc1cccc(C(=O)OCC(C)(C)C)c1 + C → CC(C)C + CCOC(=O)c1cccc(OC)c1,23,13
COc1cccc(C(=O)OCC(F)(F)F)c1 + O[N+](=O)[O-] → COc1cc(C(=O)OCC(F)(F)F)cc([N+](=O)[O-])c1 + O,-119,-113
COc1cccc(C(=O)OCC(F)(F)F)c1 + O → COc1cccc(C(=O)O)c1 + OCC(F)(F)F,8,1